Relaxed molecules, calculated positions (bohr). Atoms in no particular order

atom x y z
C1 -1.612 0.439 -1.315
C2 -1.186 -2.370 -0.748
C3 4.542 0.839 4.937
H4 3.617 2.395 5.910
C5 -1.801 5.837 -2.544
H6 0.946 3.174 2.788
C7 3.759 0.600 2.206
H8 -6.410 -5.750 1.440
H9 -1.883 7.815 -3.032
H10 -4.777 -3.741 -2.357
F11 -0.513 -3.339 -5.095
C12 0.365 4.787 -1.808
H13 -0.244 -2.567 1.081
C14 0.749 2.070 -1.065
O15 4.846 -0.818 0.748
H16 -3.531 4.764 -2.701
H17 6.579 1.092 5.012
H18 0.698 -5.626 -2.315
H19 2.400 -2.758 -2.700
C20 -3.682 -3.711 -0.624
H21 -2.348 0.619 -3.232
H22 2.051 5.948 -1.683
H23 4.092 -0.919 5.902
N24 1.749 2.031 1.503
H25 -3.061 1.156 -0.031
H26 -3.542 -4.820 3.200
C27 0.530 -3.609 -2.687
C28 -4.596 -4.817 1.445
H29 2.257 1.287 -2.236

Bonds of each atom but hydrogen, with their lengths:
C1: C2 2.897, C14 2.880, H21 2.061, H25 2.065
C2: C1 2.897, H13 2.067, C20 2.836, C27 2.870
C3: H4 2.055, C7 2.851, H17 2.054, H23 2.055
C5: H9 2.039, C12 2.517, H16 2.042
C7: C3 2.851, O15 2.306, N24 2.566
F11: C27 2.638
C12: C5 2.517, C14 2.843, H22 2.051
C14: C1 2.880, C12 2.843, N24 2.756, H29 2.064
O15: C7 2.306
C20: C2 2.836, H10 2.050, C28 2.518
N24: H6 1.898, C7 2.566, C14 2.756
C27: C2 2.870, F11 2.638, H18 2.058, H19 2.055
C28: H8 2.040, C20 2.518, H26 2.047

Double bonds: C5=C12, C7=O15, C20=C28

SMILES: C=C[C@@H](CF)C[C@@H](C=C)NC(C)=O

Atoms in the order of the SMILES: C28, C20, C2, C27, F11, C1, C14, C12, C5, N24, C7, C3, O15

atom x y z
O1 5.637 -8.100 -3.332
H2 -1.412 -6.198 -3.151
O3 1.810 -9.107 -4.379
H4 -3.194 -0.212 3.273
C5 -0.903 6.140 0.378
H6 6.139 -4.175 -1.171
N7 3.363 -7.699 -3.409
H8 -2.358 3.678 5.536
C9 -0.207 1.505 1.091
H10 1.073 1.928 2.664
H11 -4.237 1.439 0.578
C12 0.669 -0.944 -0.067
C13 3.248 -1.511 -0.071
H14 -3.043 7.988 3.123
C15 -2.891 1.482 2.140
C16 -3.332 3.848 3.719
C17 0.113 3.744 -0.717
H18 -0.362 7.879 -0.551
C19 4.154 -3.715 -1.162
C20 2.432 -5.357 -2.252
H21 2.092 3.956 -1.228
H22 -5.334 4.052 4.164
Cl23 -1.444 3.164 -3.709
C24 -0.140 -4.865 -2.278
H25 -3.006 -2.243 -1.206
C26 -2.420 6.181 2.394
C27 -1.007 -2.648 -1.178
H28 4.564 -0.211 0.801

Bonds of each atom but hydrogen, with their lengths:
O1: N7 2.310
O3: N7 2.310
C5: C17 2.823, H18 2.044, C26 2.523
N7: O1 2.310, O3 2.310, C20 2.773
C9: H10 2.072, C12 2.847, C15 2.882, C17 2.896
C12: C9 2.847, C13 2.641, C27 2.636
C13: C12 2.641, C19 2.621, H28 2.045
C15: H4 2.060, C9 2.882, H11 2.062, C16 2.878
C16: H8 2.069, C15 2.878, H22 2.061, C26 2.834
C17: C5 2.823, C9 2.896, H21 2.055, Cl23 3.422
C19: H6 2.038, C13 2.621, C20 2.617
C20: N7 2.773, C19 2.617, C24 2.619
Cl23: C17 3.422
C24: H2 2.039, C20 2.619, C27 2.622
C26: C5 2.523, H14 2.046, C16 2.834
C27: C12 2.636, C24 2.622, H25 2.040

Double bonds: O1=N7, C5=C26
Aromatic bonds: C12:C13, C12:C27, C13:C19, C19:C20, C20:C24, C24:C27

SMILES: O=[N+]([O-])c1ccc([C@@H]2CCC=C[C@@H]2Cl)cc1

Atoms in the order of the SMILES: O1, N7, O3, C20, C19, C13, C12, C9, C15, C16, C26, C5, C17, Cl23, C27, C24

atom x y z
H1 -0.379 -2.131 -3.514
H2 -1.775 2.399 -4.462
C3 0.602 -3.736 3.877
C4 2.600 4.632 -3.671
C5 -0.700 -2.035 5.622
H6 1.596 5.404 -5.306
O7 -0.273 -1.341 0.306
H8 4.618 4.663 -4.042
C9 -0.535 -3.641 1.253
O10 1.913 2.097 -3.233
S11 -1.844 -6.049 -0.144
H12 2.189 5.810 -2.023
H13 0.508 -5.670 4.561
H14 -1.281 3.071 -1.213
C15 -1.804 -0.651 7.051
H16 2.584 -3.184 3.728
C17 -1.265 -0.855 -2.165
H18 -2.771 0.569 8.317
H19 -3.294 -1.209 -2.151
C20 -0.691 1.855 -2.782

Bonds of each atom but hydrogen, with their lengths:
C3: C5 2.763, C9 2.861, H13 2.054, H16 2.063
C4: H6 2.068, H8 2.052, O10 2.663, H12 2.067
C5: C3 2.763, C15 2.275
O7: C9 2.501, C17 2.707
C9: C3 2.861, O7 2.501, S11 3.076
O10: C4 2.663, C20 2.654
S11: C9 3.076
C15: C5 2.275, H18 2.007
C17: H1 2.057, O7 2.707, H19 2.060, C20 2.838
C20: H2 2.072, O10 2.654, H14 2.071, C17 2.838

Double bond: C9=S11
Triple bond: C5#C15

SMILES: C#CCC(=S)OCCOC

Atoms in the order of the SMILES: C15, C5, C3, C9, S11, O7, C17, C20, O10, C4

atom x y z
C1 -1.370 -3.870 5.682
H2 -2.572 -4.925 9.388
H3 -3.937 -2.089 8.203
H4 -5.006 -5.009 7.049
N5 3.431 -0.989 -0.222
C6 -0.723 0.004 -0.412
H7 -3.951 -1.855 3.284
C8 -3.340 -4.003 7.724
H9 -0.259 5.115 -2.451
C10 -0.397 -1.799 1.440
C11 -2.299 -3.068 3.090
N12 2.097 -2.343 1.467
H13 4.535 2.118 -3.643
C14 1.346 4.910 -6.252
H15 -2.977 -4.813 2.200
C16 2.488 2.199 -3.437
H17 -0.746 1.367 -5.858
H18 -2.475 0.868 -0.973
H19 2.139 0.870 -7.500
H20 2.968 -3.462 2.731
H21 -0.234 5.901 -7.117
O22 0.816 -4.434 6.066
C23 1.724 0.441 -1.394
C24 1.203 2.003 -6.062
H25 2.854 6.365 -2.497
H26 3.094 5.508 -7.161
C27 1.591 4.985 -3.348

Bonds of each atom but hydrogen, with their lengths:
C1: C8 2.840, C11 2.868, O22 2.290
N5: N12 2.543, C23 2.516
C6: C10 2.605, H18 2.032, C23 2.673
C8: C1 2.840, H2 2.052, H3 2.061, H4 2.060
C10: C6 2.605, C11 2.820, N12 2.553
C11: C1 2.868, H7 2.059, C10 2.820, H15 2.073
N12: N5 2.543, C10 2.553, H20 1.900
C14: H21 2.056, C24 2.917, H26 2.059, C27 2.915
C16: H13 2.059, C23 2.801, C24 2.929, C27 2.928
O22: C1 2.290
C23: N5 2.516, C6 2.673, C16 2.801
C24: C14 2.917, C16 2.929, H17 2.060, H19 2.056
C27: H9 2.060, C14 2.915, C16 2.928, H25 2.055

Double bond: C1=O22
Aromatic bonds: N5:N12, N5:C23, C6:C10, C6:C23, C10:N12

SMILES: CC(=O)Cc1cc(C2CCC2)n[nH]1

Atoms in the order of the SMILES: C8, C1, O22, C11, C10, C6, C23, C16, C24, C14, C27, N5, N12